Calculated reaction energies (isolated molecules, 298.15 K, ±0.03 eV)

reaction,type,heat of reaction (eV)
CCC1CC(=O)N(C2CC2)C1 + ClCl (chlorine) = CC(Cl)C1CC(=O)N(C2CC2)C1 + Cl (hydrogen chloride),chlorination of a saturated carbon,-1.385
CCC1CC(=O)N(C2CC2)C1 + ClCl (chlorine) = CCC1CC(=O)N(C2(Cl)CC2)C1 + Cl (hydrogen chloride),chlorination of a saturated carbon,-1.337
CCC1CC(=O)N(C2CC2)C1 + C (methane) = CC (ethane) + CC1CC(=O)N(C2CC2)C1,exchange of groups with methane,0.119
CCC1CC(=O)N(C2CC2)C1 + [H][H] (hydrogen) = CCCN1CC(CC)CC1=O,opening of the three-membered ring with hydrogen,-1.630
CCC1CC(=O)N(C2CC2)C1 + [H][H] (hydrogen) = CCC1CC(=O)N(C(C)C)C1,opening of the three-membered ring with hydrogen,-1.724
CCC1CC(=O)N(CC)C1 + ClCl (chlorine) = CCN1CC(CCCl)CC1=O + Cl (hydrogen chloride),chlorination of a saturated carbon,-1.237
CCC1CC(=O)N(CC)C1 + ClCl (chlorine) = CCC1CC(=O)N(CC)C1Cl + Cl (hydrogen chloride),chlorination of a saturated carbon,-1.477
CCC1CC(=O)N(CC)C1 + C (methane) = CC (ethane) + CCC1CC(=O)N(C)C1,exchange of groups with methane,0.184
CCC1CC(=O)N(CO)C1 = CCC1CC(=O)N(C=O)C1 + [H][H] (hydrogen),loss of hydrogen from the alcohol,0.378
CCC1CC(=O)N(CO)C1 + C (methane) = CC (ethane) + CC1CC(=O)N(CO)C1,exchange of groups with methane,0.119
CCC1CC(=O)N(CO)C1 + ClCl (chlorine) = CCC1CN(CO)C(=O)C1Cl + Cl (hydrogen chloride),chlorination of a saturated carbon,-1.178
CCC1CC(=O)N(CO)C1 + ClCl (chlorine) = CCC1CC(=O)N(CO)C1Cl + Cl (hydrogen chloride),chlorination of a saturated carbon,-1.413
CCC1CC(=O)N(Cl)C1 + ClCl (chlorine) = O=C1CC(CCCl)CN1Cl + Cl (hydrogen chloride),chlorination of a saturated carbon,-1.220
CCC1CC(=O)N(Cl)C1 + ClCl (chlorine) = CC(Cl)C1CC(=O)N(Cl)C1 + Cl (hydrogen chloride),chlorination of a saturated carbon,-1.356
CCC1CC(=O)N(Cl)C1 + C (methane) = CC (ethane) + CC1CC(=O)N(Cl)C1,exchange of groups with methane,0.120
CCC1CC(=O)N(F)C1 + ClCl (chlorine) = CCC1CC(=O)N(F)C1Cl + Cl (hydrogen chloride),chlorination of a saturated carbon,-1.344
CCC1CC(=O)N(F)C1 + ClCl (chlorine) = CCC1(Cl)CC(=O)N(F)C1 + Cl (hydrogen chloride),chlorination of a saturated carbon,-1.277
CCC1CC(=O)N(F)C1 + C (methane) = CC (ethane) + CC1CC(=O)N(F)C1,exchange of groups with methane,0.122
CCC1CC(=O)N(NC(C)=O)C1 + O (water) = CC(=O)O (acetic acid) + CCC1CC(=O)N(N)C1,hydrolysis of the C(=O)-N bond,0.092
CCC1CC(=O)N(NC(C)=O)C1 + ClCl (chlorine) = CC(=O)NN1CC(CCCl)CC1=O + Cl (hydrogen chloride),chlorination of a saturated carbon,-1.234
CCC1CC(=O)N(NC(C)=O)C1 + C (methane) = CC (ethane) + CCC1CC(=O)N(NC=O)C1,exchange of groups with methane,0.426
CCC1CC(=O)N(NC(C)=O)C1 + ClCl (chlorine) = CCC1CC(=O)N(NC(=O)CCl)C1 + Cl (hydrogen chloride),chlorination of a saturated carbon,-1.105
CCC1CC(=O)N(NC(C)=O)C1 + C (methane) = CC (ethane) + CC(=O)NN1CC(C)CC1=O,exchange of groups with methane,0.119